Distorted molecules: calculated positions (pm) and forces (nN, ±0.014); atoms in the order of the SMILES, hydrogens last

CC(=O)C/C=C/C=C/C=C\[S@](C)=O

Energy above the relaxed shape: 87 zJ

27
positions, forces
C -212.6 172.9 -348.2 0.295 0.318 2.879
C -211.0 29.8 -389.3 5.030 2.309 1.339
O -302.2 -22.3 -439.6 -5.713 -3.043 -2.685
C -81.9 -46.5 -368.7 0.180 -1.416 0.080
C -83.9 -106.3 -231.2 4.410 3.559 1.556
C -2.2 -64.7 -127.4 -0.319 1.931 -5.906
C -6.7 -117.4 0.3 2.173 -0.011 4.729
C 75.9 -75.5 102.3 -1.510 -0.893 -0.714
C 69.6 -132.2 236.3 -2.430 -1.343 -2.432
C 135.3 -96.7 345.7 0.039 -0.744 1.749
S 262.1 22.1 359.1 1.045 0.128 -0.286
C 183.0 120.7 485.3 -0.024 -2.563 2.667
O 270.4 104.6 235.8 -0.225 -0.103 0.459
H -314.2 209.7 -352.0 -0.148 0.236 -0.071
H -173.7 181.3 -242.3 -0.533 0.034 -1.788
H -148.3 231.2 -412.2 0.377 0.283 -0.315
H 3.8 16.8 -381.5 0.710 0.770 0.202
H -74.9 -125.3 -445.8 -0.403 0.411 0.541
H -152.8 -179.1 -210.0 -2.689 -2.771 0.480
H 72.9 16.1 -148.8 -1.196 -1.314 0.428
H -74.1 -196.2 22.0 -1.164 -1.121 0.104
H 143.8 4.2 84.4 0.792 0.750 -0.144
H -5.6 -214.4 245.2 1.183 0.985 0.159
H 119.1 -153.9 437.9 0.233 0.560 -0.447
H 165.1 57.5 579.7 0.513 1.386 -2.340
H 91.0 158.3 448.3 -1.371 0.616 -0.590
H 251.5 198.9 507.9 0.743 1.048 0.341

C=C[C@H](N/C=C/SC)B(O)O

Energy above the relaxed shape: 1797 zJ

23
positions, forces
C -175.9 172.8 139.2 7.927 -2.930 -18.173
C -158.4 44.2 119.4 -1.774 -7.134 8.359
C -98.4 -51.8 17.8 -14.653 13.896 -10.742
N -38.9 42.8 -94.2 -27.745 -13.709 -1.466
C 68.0 83.1 -89.7 33.203 11.364 -0.952
C 172.0 83.1 17.1 -9.139 -0.176 -7.641
S 318.5 150.0 8.8 5.858 0.372 -0.496
C 429.3 -19.0 13.2 10.823 18.751 -5.689
B -230.2 -141.0 -46.5 9.780 12.142 -13.680
O -271.0 -127.7 -182.3 19.197 10.880 6.797
O -282.0 -208.5 35.2 -15.989 -15.506 10.973
H -112.3 224.2 44.6 -3.599 -0.276 4.435
H -192.6 210.4 222.8 -2.966 5.698 11.083
H -188.7 -21.4 228.6 1.068 2.294 -5.168
H -35.5 -104.6 56.1 12.163 -9.607 6.837
H -92.2 27.2 -184.5 1.737 1.004 2.634
H 117.8 129.0 -195.5 -2.383 -1.466 4.501
H 143.2 35.1 100.2 -1.708 -2.386 5.180
H 538.4 49.2 5.9 -4.266 -3.945 1.330
H 404.2 -46.7 94.7 -4.437 -7.262 15.504
H 417.2 -42.4 -76.1 -2.495 -5.632 -11.487
H -339.4 -168.2 -198.4 -17.826 -10.452 -4.605
H -379.6 -265.4 2.5 7.222 4.080 2.465

O=[N+]([O-])c1ccc(/C=C/P)cc1

Energy above the relaxed shape: 101 zJ

20
positions, forces
O -338.6 315.4 27.3 -2.381 2.418 -2.124
N -283.4 249.2 108.5 5.345 -4.191 -2.195
O -297.8 247.4 226.3 -1.210 0.447 3.501
C -171.6 153.4 53.9 -2.343 1.273 3.780
C -105.4 73.1 146.9 -0.924 1.110 -2.529
C -9.1 -9.0 93.6 2.643 -3.240 3.651
C 24.8 -15.3 -39.9 -2.556 2.124 -0.201
C 124.5 -102.7 -94.0 1.083 0.556 -4.307
C 201.3 -189.4 -29.7 0.330 -0.218 0.259
P 322.8 -285.4 -121.2 1.013 -0.885 0.949
C -50.3 70.9 -122.7 4.642 -3.295 -4.969
C -145.6 152.4 -79.2 -4.066 4.454 -1.128
H -133.4 75.7 249.0 -0.044 -0.033 1.145
H 47.0 -77.8 164.3 -1.268 1.516 -1.303
H 143.1 -91.5 -206.5 -0.672 -0.275 2.537
H 191.2 -199.7 76.2 -0.001 -0.305 0.865
H 288.1 -412.0 -63.5 0.229 0.439 -0.367
H 432.4 -268.7 -27.5 -0.765 -0.103 -0.753
H -25.9 69.8 -232.3 -0.435 -0.013 1.818
H -203.7 223.3 -145.9 1.379 -1.785 1.371

O/N=C\C(F)(F)F

Energy above the relaxed shape: 40 zJ

9
positions, forces
O -129.8 112.8 -19.9 -1.666 1.039 -1.423
N -55.9 96.8 90.3 2.596 -2.275 2.403
C 32.5 1.9 80.5 -2.536 2.945 -3.075
C 57.9 -71.8 -51.2 -2.176 -3.590 3.734
F -53.1 -148.0 -83.0 1.772 1.065 0.316
F 159.3 -155.7 -28.5 0.274 -0.885 0.109
F 89.9 -3.2 -153.3 0.286 2.713 -2.645
H -193.5 180.6 7.7 0.441 -0.502 -0.554
H 95.1 -12.9 163.7 1.008 -0.510 1.134

C[Si](C)(C)CC(=O)C[Si](C)(C)C

Energy above the relaxed shape: 1203 zJ

34
positions, forces
C 231.7 -19.5 304.0 -0.900 -1.270 -3.785
Si 238.2 21.8 112.6 0.777 -0.766 3.079
C 364.0 160.4 84.9 4.422 -34.279 -15.814
C 273.5 -140.6 16.7 -3.338 4.020 -0.638
C 68.1 96.5 73.3 6.246 -5.409 -14.734
C -32.5 2.6 85.1 -3.463 -9.058 -7.164
O -90.3 -27.1 182.1 -2.882 0.053 6.324
C -74.0 -108.3 -49.7 -0.423 14.899 1.321
Si -232.2 -19.2 -124.9 1.146 -4.151 0.155
C -381.7 -40.7 -10.8 6.558 -3.503 6.136
C -262.7 -117.0 -291.9 -2.244 4.201 7.654
C -194.8 156.5 -153.0 -4.621 1.054 -5.620
H 212.4 72.3 357.9 0.194 -0.280 0.769
H 318.6 -78.3 331.4 0.758 0.822 0.537
H 150.6 -93.7 311.9 -0.253 0.960 0.481
H 459.2 123.9 119.7 0.877 -0.483 -0.591
H 360.2 174.1 -21.2 1.014 0.110 -1.338
H 352.8 231.9 119.2 -6.471 33.575 16.789
H 268.5 -119.2 -88.8 -0.437 0.056 -0.866
H 204.2 -218.2 38.7 -1.158 -0.708 0.406
H 367.3 -176.7 30.3 4.681 -1.502 1.295
H 52.2 166.0 132.0 -2.051 11.218 9.072
H 73.0 138.9 -42.0 -0.088 -1.524 4.482
H -0.5 -82.9 -118.0 2.523 -1.330 -2.593
H -106.9 -195.1 -21.9 -1.244 -8.339 2.838
H -405.6 -156.5 8.6 0.711 4.393 -0.399
H -348.9 17.2 95.3 -1.177 -3.143 -4.012
H -461.5 12.6 -38.3 -5.317 2.634 -2.186
H -356.8 -87.6 -320.8 -2.908 1.334 -2.691
H -265.7 -216.2 -276.3 -0.865 -5.895 2.152
H -183.9 -113.0 -349.7 5.727 2.101 -5.862
H -180.1 225.3 -78.6 0.427 2.032 3.791
H -120.1 178.9 -226.0 1.407 -0.539 -0.873
H -289.3 199.4 -211.3 2.372 -1.281 1.878

C=C(C)CSCC(N)=O

Energy above the relaxed shape: 473 zJ

20
positions, forces
C 183.3 13.6 88.4 5.232 -13.139 -9.645
C 149.0 -37.7 -41.3 -2.523 6.700 3.595
C 209.7 -147.9 -125.9 -5.867 -5.694 19.377
C 31.3 44.7 -114.9 2.323 -4.925 3.043
S -116.0 -67.9 -108.1 0.475 0.997 -1.043
C -153.3 -60.0 63.3 -2.889 2.220 3.168
C -185.2 84.0 118.6 3.996 0.111 7.401
N -256.5 171.4 54.8 -2.138 -11.306 -10.159
O -142.8 120.8 231.6 -0.111 -2.695 -2.499
H 262.8 -49.9 137.4 -1.314 1.661 -0.373
H 147.3 89.1 136.7 -4.023 6.989 3.845
H 286.5 -188.0 -55.0 -0.425 -0.187 -1.549
H 248.5 -114.9 -199.6 7.591 6.446 -15.173
H 138.3 -226.1 -141.3 -0.666 -0.525 -0.667
H 16.7 141.6 -70.9 -0.460 0.511 0.026
H 62.6 43.8 -215.6 -0.259 0.868 -2.129
H -247.2 -117.4 85.6 1.244 0.419 -0.928
H -80.9 -93.2 137.4 0.723 -0.419 -0.778
H -262.7 258.7 75.2 -0.499 10.368 3.097
H -272.5 139.2 -42.7 -0.413 1.603 1.392

O=C(CCF)O/N=C/C(F)(F)F

Energy above the relaxed shape: 717 zJ

17
positions, forces
O -65.3 -254.7 53.4 -3.646 -13.624 3.153
C -32.9 -149.2 33.2 6.187 3.328 -16.580
C 31.8 -111.5 -123.2 -6.264 7.646 10.194
C 44.2 -229.2 -192.5 4.801 -6.610 -3.709
F 97.0 -185.6 -315.3 0.996 -1.070 -0.819
O -52.1 -61.7 115.2 -2.682 13.173 11.019
N -24.3 73.5 77.0 2.202 2.252 -1.268
C -39.7 167.3 166.2 -6.558 -15.830 3.827
C 0.8 298.7 148.7 -13.564 2.329 -7.672
F 63.9 334.7 240.8 10.572 5.725 10.290
F -127.6 382.8 166.4 3.023 -2.533 -1.194
F 38.7 322.7 29.4 2.388 1.638 -2.148
H 120.0 -61.7 -93.0 1.804 1.002 -0.735
H -47.0 -32.8 -161.6 2.875 -2.676 0.486
H -44.3 -273.9 -218.7 -3.741 -1.598 -0.469
H 108.2 -318.7 -149.1 -1.310 3.583 -1.027
H -97.6 121.6 265.5 2.916 3.265 -3.349

C/N=C(/CC#N)C[N+](=O)[O-]

Energy above the relaxed shape: 94 zJ

17
positions, forces
C -9.0 -173.1 -157.8 1.152 -0.661 -0.068
N 61.9 -136.9 -38.0 -1.696 5.600 3.928
C 23.4 -27.3 30.9 4.140 -5.385 -2.532
C 111.2 13.1 150.0 -1.263 -3.979 -0.597
C 29.4 20.3 270.4 5.264 -0.145 -6.654
N -35.4 30.5 360.6 -5.105 0.628 6.941
C -84.8 66.4 -5.0 -4.419 -1.013 1.373
N -41.0 164.5 -100.3 0.017 2.664 -5.423
O 43.5 243.4 -65.2 1.363 0.650 1.646
O -87.2 168.5 -216.8 -0.120 -1.494 2.694
H -89.4 -109.3 -185.6 -1.091 0.859 -0.493
H 63.4 -178.1 -239.3 -0.039 0.222 0.033
H -43.6 -273.9 -144.0 -0.451 -0.722 0.028
H 157.4 104.0 127.5 1.003 2.558 -0.188
H 188.5 -64.3 161.2 -0.466 0.454 0.007
H -121.3 122.1 84.8 0.698 -0.583 -1.093
H -173.2 16.5 -49.3 1.012 0.343 0.396